Distorted molecules, calculated positions (Å) and forces (eV/Å, ±0.009). Atoms in the order of the SMILES, hydrogens last

## Cc1ccc([C@H]2CC[C@H]2O)cc1

Energy above the relaxed shape: 2.14 eV

atom x y z Fx Fy Fz
C1 1.19 1.80 3.33 1.38 -2.09 3.84
C2 0.99 1.17 1.99 -0.59 5.53 0.40
C3 0.80 2.13 0.87 0.39 -5.10 3.00
C4 0.49 1.53 -0.26 -0.74 -0.36 -4.25
C5 0.37 0.11 -0.46 0.55 0.40 -0.42
C6 0.05 -0.39 -1.83 -2.33 -1.43 -0.81
C7 0.01 -1.95 -2.17 0.56 1.05 8.45
C8 -1.44 -2.02 -1.71 -0.46 -0.75 -1.23
C9 -1.57 -0.55 -1.99 0.68 -0.47 -2.19
O10 -2.48 0.24 -1.38 1.28 0.85 5.01
C11 0.51 -0.71 0.62 -0.07 0.68 0.69
C12 0.78 -0.13 1.87 0.29 -2.98 0.02
H13 0.38 1.62 4.14 0.80 -0.03 -1.69
H14 2.13 1.30 3.92 -1.90 1.17 -1.49
H15 1.35 2.86 3.39 0.23 0.57 -0.57
H16 0.79 3.13 1.02 0.29 2.96 0.45
H17 0.34 2.15 -1.19 0.02 -0.53 0.81
H18 0.45 0.19 -2.62 0.59 0.82 -0.44
H19 0.18 -2.21 -3.08 1.01 -1.17 -5.83
H20 0.67 -2.57 -1.47 -0.51 0.75 -1.08
H21 -2.10 -2.73 -2.23 0.05 0.45 -0.02
H22 -1.55 -2.21 -0.69 0.15 -0.32 1.64
H23 -1.84 -0.51 -3.06 0.46 0.44 -0.14
H24 -2.07 0.28 -0.37 -1.89 0.19 -3.35
H25 0.41 -1.75 0.57 -0.08 -0.98 -0.27
H26 0.91 -0.77 2.76 -0.18 0.36 -0.55

## [SiH3]/C=C/C=N\c1ccccc1

Energy above the relaxed shape: 0.49 eV

atom x y z Fx Fy Fz
Si1 2.01 0.29 -3.39 1.41 0.04 0.09
C2 1.83 -0.97 -2.05 -1.14 0.46 0.61
C3 1.04 -0.75 -0.98 1.07 -1.37 0.28
C4 0.94 -1.77 0.12 0.65 0.48 -2.09
N5 0.27 -1.69 1.17 -0.34 -0.41 1.34
C6 -0.54 -0.59 1.42 -1.90 0.38 -1.53
C7 -0.26 0.28 2.43 2.13 0.59 2.59
C8 -1.04 1.37 2.76 -2.51 -0.19 -2.45
C9 -2.27 1.60 1.97 3.99 -1.37 2.39
C10 -2.56 0.70 0.99 -1.49 0.74 -1.41
C11 -1.72 -0.33 0.67 1.54 -1.82 0.10
H12 3.48 0.63 -3.51 -0.70 -0.11 -0.05
H13 1.55 -0.21 -4.68 -0.14 -0.25 -0.43
H14 1.26 1.47 -3.05 -0.35 0.53 0.21
H15 2.31 -1.93 -2.13 0.30 -0.43 0.02
H16 0.53 0.16 -0.80 -0.39 0.77 -0.12
H17 1.54 -2.67 -0.05 0.01 -0.11 0.11
H18 0.66 0.11 3.06 -1.01 0.11 -0.80
H19 -0.77 2.04 3.54 0.15 0.38 0.50
H20 -2.84 2.40 2.23 -1.49 1.67 0.28
H21 -3.45 0.88 0.37 0.38 -0.30 0.36
H22 -1.94 -1.04 -0.12 -0.19 0.23 0.01

## FC(F)(F)/C=C/Cl

Energy above the relaxed shape: 1.96 eV

atom x y z Fx Fy Fz
F1 -0.88 -0.12 1.50 -0.46 -2.06 1.04
C2 -0.91 0.56 0.38 1.49 -3.96 -2.48
F3 -0.81 1.73 0.77 -0.93 6.02 0.57
F4 -2.11 0.27 -0.26 1.70 0.79 0.72
C5 0.40 0.26 -0.52 -9.57 5.74 -1.36
C6 0.99 -0.71 -0.11 8.24 -7.21 1.58
Cl7 2.46 -1.19 -1.03 -0.19 -0.14 -0.41
H8 0.16 0.61 -1.51 1.19 0.31 -0.26
H9 1.20 -1.30 0.76 -1.47 0.51 0.61

## CC(C)/C=C\c1cccs1

Energy above the relaxed shape: 4.05 eV

atom x y z Fx Fy Fz
C1 2.72 -0.69 -0.53 -7.04 -4.29 -7.36
C2 1.14 -0.54 -0.77 0.32 3.72 4.09
C3 0.50 -1.21 -1.88 4.51 -4.07 -3.78
C4 0.85 1.01 -0.90 -1.23 0.81 1.61
C5 -0.11 1.77 -0.19 3.11 -3.66 -1.55
C6 -0.95 1.16 0.77 -4.05 -3.34 2.06
C7 -1.67 -0.16 0.75 -2.01 13.43 12.13
C8 -2.62 -0.25 1.95 3.91 4.54 -2.18
C9 -2.65 0.91 2.75 0.65 -1.63 -1.91
S10 -1.52 2.05 2.23 0.65 0.12 -1.54
H11 3.03 -0.43 -1.48 1.53 0.97 -1.94
H12 3.17 -0.25 0.14 3.71 4.50 6.78
H13 2.85 -1.72 -0.55 0.63 -1.93 0.61
H14 0.67 -0.81 0.22 0.23 0.00 -1.08
H15 0.96 -0.94 -2.93 -0.82 0.08 1.86
H16 0.74 -2.37 -1.92 -0.33 1.90 0.52
H17 -0.50 -1.18 -1.97 -3.15 0.69 0.08
H18 1.54 1.59 -1.51 -0.17 -0.26 -0.21
H19 -0.13 2.80 -0.30 0.03 1.72 -0.23
H20 -1.54 -0.81 0.18 1.91 -9.81 -8.90
H21 -3.20 -1.04 2.12 -2.32 -3.17 0.59
H22 -3.31 1.20 3.54 -0.05 -0.31 0.34